A relaxed molecule, computed positions (Å). Atoms in the order of the SMILES, hydrogens last

## COC(=O)C/N=C(\C[SiH3])OC

Double bonds: C3=O4, N6=C7

N6=C7 E: C5 and O10 on opposite sides

{"atoms": ["C", "O", "C", "O", "C", "N", "C", "C", "Si", "O", "C", "H", "H", "H", "H", "H", "H", "H", "H", "H", "H", "H", "H", "H"],
 "positions": [[-2.494, 3.003, -0.278], [-2.206, 1.968, 0.671], [-1.228, 1.132, 0.303], [-0.648, 1.207, -0.751], [-0.93, 0.132, 1.399], [-0.428, -1.124, 0.902], [0.767, -1.19, 0.474], [1.812, -0.134, 0.357], [2.157, 0.267, -1.465], [1.245, -2.359, 0.004], [0.331, -3.453, 0.001], [-3.303, 3.578, 0.157], [-2.796, 2.568, -1.227], [-1.617, 3.626, -0.434], [-0.236, 0.631, 2.087], [-1.849, -0.045, 1.952], [1.516, 0.774, 0.877], [2.735, -0.507, 0.803], [2.199, 1.727, -1.654], [1.147, -0.34, -2.344], [3.483, -0.279, -1.821], [0.884, -4.288, -0.415], [-0.002, -3.675, 1.012], [-0.537, -3.22, -0.611]]}